## Calculated electron affinities of radicals (gas phase, 298.15 K, machine-learned potential, ±2 kJ/mol)

{"radical": "CC(C)CC(N)CC[O]", "anion": "CC(C)CC(N)CC[O-]", "electron_affinity_kj_per_mol": 208.2}